Binding of pairs of molecules, computed (gas phase, best geometry found, against the relaxed molecules far apart, machine-learned potential, ±0.1 kcal/mol)

pair,binding energy (kcal/mol),closest contact
C#CS with CCl,3.5,H···Cl 2.61 Å